Calculated proton affinities (gas phase, 298.15 K, ±0.6 kcal/mol)

CC(=O)Nc1cncc(NC(C)=O)c1

ion formed,atom,proton affinity (kcal/mol)
CC(=O)Nc1c[nH+]cc(NC(C)=O)c1,N,230.4
CC(=O)Nc1cncc(NC(C)=[OH+])c1,O,211.7

CC(=O)Nc1cncc(S(C)(=O)=O)c1

ion formed,atom,proton affinity (kcal/mol)
CC(=O)Nc1c[nH+]cc(S(C)(=O)=O)c1,N,219.9
CC(=[OH+])Nc1cncc(S(C)(=O)=O)c1,O,202.7
CC(=O)Nc1cncc(S(C)(=O)=[OH+])c1,O,197.9

CC(=O)Oc1cncc(-c2ccccc2)c1

ion formed,atom,proton affinity (kcal/mol)
CC(=O)Oc1c[nH+]cc(-c2ccccc2)c1,N,226.8
CC(=[OH+])Oc1cncc(-c2ccccc2)c1,O,196.4

CC(=O)Oc1cncc(C#N)c1

ion formed,atom,proton affinity (kcal/mol)
CC(=O)Oc1c[nH+]cc(C#N)c1,N,211.2
CC(=O)Oc1cncc(C#[NH+])c1,N,189.1
CC(=[OH+])Oc1cncc(C#N)c1,O,185.3